# Conformers of CCO[C@@H]1NC[C@@]2(C(=O)O)NCSC[C@H]2[C@H]1OC(F)(F)F, calculated (gas phase, atoms numbered as in the SMILES, hydrogens last, from a machine-learned potential, ±0.1 kcal/mol)

conformer: shape, ΔE (kcal/mol)
1: C1-C2-O3-C4 -86°; C2-O3-C4-N5 -79°; C6-C7-C8-O9 -5°; C7-C8-O10-H31 -179°; C15-C16-O17-C18 -106°; O3 on C4 equatorial; C8 on C7 axial; N11 on C7 equatorial; C14 on C15 axial; O17 on C16 equatorial; C6 on C7 axial; C8 on C7 equatorial; C16 on C15 equatorial; hydrogen bond N5-H···O9 2.28 Å, 0.00
2: C1-C2-O3-C4 -84°; C2-O3-C4-N5 -80°; C6-C7-C8-O9 178°; C7-C8-O10-H31 178°; C15-C16-O17-C18 -105°; O3 on C4 equatorial; C8 on C7 axial; N11 on C7 equatorial; C14 on C15 axial; O17 on C16 equatorial; C6 on C7 axial; C8 on C7 equatorial; C16 on C15 equatorial, 1.05
3: C1-C2-O3-C4 179°; C2-O3-C4-N5 -80°; C6-C7-C8-O9 -93°; C7-C8-O10-H31 7°; C15-C16-O17-C18 -157°; O3 on C4 equatorial; C8 on C7 axial; N11 on C7 equatorial; C14 on C15 axial; O17 on C16 equatorial; C6 on C7 axial; C8 on C7 equatorial; C16 on C15 equatorial; hydrogen bond O10-H···N11 1.95 Å, 2.00
4: C1-C2-O3-C4 82°; C2-O3-C4-N5 -138°; C6-C7-C8-O9 -88°; C7-C8-O10-H31 7°; C15-C16-O17-C18 -102°; hydrogen bond O10-H···N11 1.96 Å, 2.98
5: C1-C2-O3-C4 -179°; C2-O3-C4-N5 -74°; C6-C7-C8-O9 103°; C7-C8-O10-H31 178°; C15-C16-O17-C18 -107°, 3.88